## Computed bonds broken and formed (isolated molecules, 298.15 K, bond dissociation enthalpies in kJ/mol, from a machine-learned potential, ±2 kJ/mol)

CC(C)CCN=[N+]=[N-] + CCl -> C + CC(CCl)CCN=[N+]=[N-]
Broken: H-C in CC(C)CCN=[N+]=[N-] 426.1, C-Cl in CCl 349.7
Formed: H-C in C 438.0, C-Cl in CC(CCl)CCN=[N+]=[N-] 359.8
ΔH = 775.8 - 797.8 = -22.0 kJ/mol

CC(CCO)N=[N+]=[N-] + BrBr -> CC(Br)N=[N+]=[N-] + OCCBr
Broken: C-C in CC(CCO)N=[N+]=[N-] 343.7, Br-Br in BrBr 192.5
Formed: C-Br in CC(Br)N=[N+]=[N-] 259.2, C-Br in OCCBr 302.7
ΔH = 536.2 - 561.9 = -25.7 kJ/mol